Reaction thermochemistry (computed, gas phase, 298.15 K, ±0.6 kcal/mol)

| reaction | heat of reaction (kcal/mol) |
| --- | --- |
| COC(=O)C=CS(C)=O + O (water) → COC(=O)CC(O)S(C)=O | -14.5 |
| COC(=O)C=CSC + BrBr (bromine) → COC(=O)C(Br)C(Br)SC | -20.3 |
| COC=CBr + O (water) → COC(O)CBr | -18.2 |
| COC=CC(=O)O + ClCl (chlorine) → O=C(O)C=COCCl + Cl (hydrogen chloride) | -28.2 |
| COC=CC(C)(C)C + BrBr (bromine) → COC(Br)C(Br)C(C)(C)C | -25.7 |
| COC=CC(C)C + [H][H] (hydrogen) → COCCC(C)C | -25.4 |